Conformers of C[C@H](c1cnccn1)[C@]12CCN[C@@H]1CSC2, calculated (isolated molecules, atoms numbered as in the SMILES, hydrogens last, from a machine-learned potential, ±0.1 kcal/mol):

conformer	shape	energy above the lowest (kcal/mol)
1	C1-C2-C3-C4 119°; C1-C2-C9-C10 40°	0.00
2	C1-C2-C3-C4 130°; C1-C2-C9-C10 53°	1.23
3	C1-C2-C3-C4 -41°; C1-C2-C9-C10 -84°	1.54
4	C1-C2-C3-C4 -37°; C1-C2-C9-C10 60°	2.18
5	C1-C2-C3-C4 129°; C1-C2-C9-C10 -73°	2.37